Computed electron affinities of radicals (gas phase, 298.15 K, from a machine-learned potential, ±2 kJ/mol)

radical,anion,electron affinity (kJ/mol)
[O]N=Cn1nnnc1F,[O-]N=Cn1nnnc1F,276.5